**Geometry, calculated (gas phase, Å, at the energy minimum)**

35
C9H14N6O5S
C -1.394 -1.870 1.404
H 0.018 -0.707 2.520
C 0.298 -0.336 0.480
O -0.695 3.646 -2.559
C -2.385 -0.881 1.968
O -1.115 -1.107 -1.628
N -2.216 0.280 1.075
N 1.184 4.461 -3.260
N -0.032 4.502 -3.524
C 0.899 -2.663 -1.113
H -3.427 -1.187 1.904
H -1.649 -2.116 0.382
H -0.209 -2.861 2.832
N -0.257 -2.717 1.828
H 3.422 0.304 1.199
O -2.106 1.915 -1.007
N 0.122 2.372 -0.773
S 0.260 -1.022 -1.231
H -2.161 -0.609 3.001
H -0.466 1.310 1.548
O 1.471 0.402 0.690
N 1.476 3.657 -2.194
H 1.949 -2.620 -0.840
O 1.180 -0.235 -1.999
H 0.782 -3.073 -2.114
C -0.892 0.740 0.715
H 2.546 -1.233 1.381
H 0.976 2.021 -0.356
H -2.775 0.196 0.235
C 0.305 3.205 -1.832
C 2.680 -0.350 0.753
C -1.058 1.719 -0.454
C -0.062 -1.274 1.594
H 3.003 -0.637 -0.246
H 0.329 -3.230 -0.381
SMILES: CO[C@]1(S(C)(=O)=O)[C@@H](C(=O)Nc2nnno2)NC[C@@H]2N[C@H]21

30
C8H14ClNO5S
H 2.319 1.116 2.145
H -2.505 0.588 -1.351
C 1.601 0.302 2.137
C -1.680 -0.066 -1.629
H -3.025 -0.078 0.891
C -0.060 -0.163 0.479
C -2.489 -0.373 1.788
H 3.790 -1.195 -1.778
C 0.686 -0.682 -0.741
C -0.422 0.342 -0.898
H -0.818 3.486 -0.734
H 0.382 -1.680 -1.033
H 2.383 -2.198 -1.873
O -1.105 2.570 -0.748
H 1.255 0.068 3.140
Cl 0.375 2.026 -2.875
O 0.490 0.748 1.342
O 2.653 0.697 -0.650
N 2.831 -1.368 -1.536
H 2.059 -0.583 1.703
S -1.099 -1.355 1.331
O -1.513 -2.369 0.404
H 0.890 2.038 -0.603
H -3.108 -1.001 2.424
H -1.514 0.046 -2.698
C 2.131 -0.356 -0.964
O -0.409 -1.738 2.528
C -0.026 1.782 -1.117
H -2.125 0.492 2.335
H -1.946 -1.095 -1.416
SMILES: CO[C@]1(S(C)(=O)=O)[C@H](C(N)=O)[C@]1(C)[C@H](O)Cl

30
C8H14ClNO5S
C 1.056 0.309 -0.337
C 2.107 -0.728 -0.584
H -3.264 0.108 0.063
C 0.305 0.481 0.968
C 0.526 -0.589 2.026
H -3.692 1.679 -0.682
H 1.238 1.246 -0.852
C -0.428 -0.021 -0.253
O -0.928 2.352 -1.283
N 2.645 -0.669 -1.822
H 2.299 -0.035 -2.517
H 2.375 -0.867 2.190
C 0.189 1.883 1.520
H -0.726 2.001 2.097
Cl -0.819 -0.519 3.206
H 0.424 -2.514 -1.234
H -1.281 -3.002 -1.231
C -2.935 1.124 -0.134
O -0.915 -1.308 -0.201
C -0.603 -2.159 -1.312
H 0.209 2.626 0.731
O 2.479 -1.545 0.246
H -2.663 1.636 0.784
O 1.719 -0.385 2.711
H 0.475 -1.581 1.600
H -0.768 -1.646 -2.255
S -1.524 1.050 -1.185
H 3.359 -1.331 -2.065
O -1.890 0.359 -2.388
H 1.029 2.045 2.193
SMILES: CO[C@]1(S(C)(=O)=O)[C@H](C(N)=O)[C@]1(C)[C@@H](O)Cl

30
C8H14ClNO5S
C 2.828 0.022 1.414
O -1.437 -0.146 -2.494
H -1.191 -1.310 0.587
Cl 0.149 2.255 2.555
C -0.842 2.020 -0.472
C 0.507 -0.134 -0.111
H 3.540 -0.551 2.002
C -0.904 0.956 1.829
C -0.585 0.790 0.365
S 1.545 -1.107 0.990
H -0.660 0.076 2.412
H 2.404 0.837 1.993
H 3.283 0.379 0.494
O 2.113 -2.158 0.199
H 2.509 -1.030 -2.129
H -2.932 -2.122 -0.544
O 0.800 -1.449 2.171
H -2.479 1.332 2.857
O -2.240 1.310 1.928
H -1.864 2.355 -0.308
N -2.657 -1.704 -1.411
O 1.212 0.292 -1.204
C 1.486 -0.677 -2.228
H -0.700 1.808 -1.524
H 0.810 -1.523 -2.157
C -1.678 -0.762 -1.474
C -0.941 -0.589 -0.183
H 1.336 -0.170 -3.176
H -3.249 -1.812 -2.214
H -0.162 2.812 -0.167
SMILES: CO[C@]1(S(C)(=O)=O)[C@H](C(N)=O)[C@@]1(C)[C@H](O)Cl

30
C8H14ClNO5S
H 0.438 1.146 -2.857
C 1.931 -0.551 -1.350
O -0.645 -1.102 2.612
O 2.920 -0.512 -0.414
H 2.307 -0.042 -2.233
O 1.532 -1.609 1.572
C -2.478 0.396 0.917
C -0.064 2.372 0.133
O -1.647 -0.260 -0.055
H 1.510 3.080 1.279
C -0.562 -2.972 0.811
C -0.294 -0.266 0.172
H -0.336 -0.445 -2.871
N 0.639 3.298 0.835
H -1.896 1.067 1.543
H -3.214 0.965 0.358
S 0.100 -1.471 1.446
H -1.115 0.925 -2.055
O -1.081 2.650 -0.473
C -0.168 0.451 -2.275
Cl 1.637 -2.260 -1.940
H -1.617 -2.819 0.606
H -2.955 -0.350 1.547
H 0.329 4.252 0.800
H 2.617 -0.987 0.379
H -0.421 -3.705 1.603
C 0.541 1.003 0.191
C 0.578 0.075 -1.013
H -0.012 -3.245 -0.083
H 1.424 0.917 0.813
SMILES: CO[C@]1(S(C)(=O)=O)[C@H](C(N)=O)[C@@]1(C)[C@@H](O)Cl

45
C15H22N2O4S2
C 0.295 -1.985 3.124
H 2.207 0.624 -3.139
S -3.586 -3.131 0.827
H -1.452 2.217 1.808
C -2.412 -3.618 -0.315
H -2.730 -1.692 2.595
H -0.077 3.726 -0.362
C 1.670 -0.626 -1.414
C -1.178 -2.297 1.158
C 0.469 1.367 -2.053
H 1.348 -1.388 -2.122
H 2.699 1.428 1.283
S -1.733 1.283 -0.345
H -3.007 1.361 1.559
H 2.577 1.320 -1.555
H 2.586 -0.968 -0.943
C 0.015 -1.661 1.754
N 2.912 0.473 1.021
H -0.616 -0.311 -2.946
O -2.065 2.590 -0.852
H -0.293 -3.330 -0.594
N 1.976 -0.375 1.633
H 2.070 -0.651 2.617
C 0.863 -0.810 1.035
C 0.841 3.301 0.038
C 0.534 -0.396 -0.378
H -0.323 -0.995 -0.671
H 1.088 3.789 0.977
H 0.499 2.441 -2.218
O 0.692 1.918 0.358
H -0.021 0.901 -4.081
H -0.434 -2.660 3.596
H -1.510 0.423 1.840
H 1.662 3.450 -0.665
C -0.467 0.757 -3.097
C 1.855 0.723 -2.113
H 3.817 0.228 1.401
C -2.432 -2.237 1.714
C -1.929 1.328 1.410
H -2.686 -4.258 -1.137
O 1.255 -1.580 3.797
C 0.074 1.074 -0.590
C -1.180 -3.116 -0.015
O -2.429 0.133 -0.848
H -1.445 1.231 -3.093
SMILES: CO[C@]1(S(C)(=O)=O)[C@H](/C(NN)=C(/C=O)c2ccsc2)CC[C@H]1C